## Reaction energies, computed (gas phase, 298.15 K, ±3 kJ/mol)

| reaction | reaction enthalpy (kJ/mol) | Gibbs energy of reaction (kJ/mol) | log10 K |
| --- | --- | --- | --- |
| O=C1OC(Cl)C1B(O)O + Cl = O=C1OCC1B(O)O + ClCl | 125 | 123 | -21.5 |
| O=C1OCC1(Cl)B(O)O + Cl = O=C1OCC1B(O)O + ClCl | 103 | 100 | -17.6 |